# Electron affinities of radicals (calculated, isolated molecules, 298.15 K, ±3 kJ/mol)

radical: anion | electron affinity (kJ/mol)
- [CH2]S(=O)(=O)c1cc2c(nc1OCC)CCC2: [CH2-]S(=O)(=O)c1cc2c(nc1OCC)CCC2 | 222.4
- C[CH]S(=O)(=O)c1nc(OCC)nn1C(C)=O: C[CH-]S(=O)(=O)c1nc(OCC)nn1C(C)=O | 240.6
- [CH2]C(=O)n1nc(OCC)nc1S(=O)(=O)CC: [CH2-]C(=O)n1nc(OCC)nc1S(=O)(=O)CC | 280.8
- CCOc1nc(S([NH])(=O)=O)ncc1C(C)(C)C: CCOc1nc(S([NH-])(=O)=O)ncc1C(C)(C)C | 320.6